## Calculated bond lengths and angles (isolated molecules, atoms numbered as in the SMILES, hydrogens last)

### C[C@H](CC[C@H]1CCNC1)O[C@@]1(Cl)CC[C@H]2CCCS[C@@]2(C(=O)O)C1

bond: length (Å)
C1-C2: 1.517
C2-C3: 1.520
C3-C4: 1.523
C4-C5: 1.531
C5-C6: 1.543
C6-C7: 1.531
C7-N8: 1.464
N8-C9: 1.468
C2-O10: 1.441
O10-C11: 1.383
C11-Cl12: 1.843
C11-C13: 1.517
C13-C14: 1.522
C14-C15: 1.534
C15-C16: 1.531
C16-C17: 1.520
C17-C18: 1.516
C18-S19: 1.803
S19-C20: 1.844
C20-C21: 1.528
C21=O22: 1.201
C21-O23: 1.346
C20-C24: 1.536
C9-C5: 1.553
C24-C11: 1.531
C20-C15: 1.538

angle: value (degrees)
C1-C2-C3: 111.0
C1-C2-O10: 108.9
C3-C2-O10: 107.6
C2-C3-C4: 114.3
C3-C4-C5: 115.1
C4-C5-C6: 114.0
C4-C5-C9: 113.4
C6-C5-C9: 103.7
C5-C6-C7: 103.8
C6-C7-N8: 105.6
C7-N8-C9: 104.4
N8-C9-C5: 108.3
C2-O10-C11: 119.7
O10-C11-Cl12: 110.1

### C[C@H](CC[C@H]1CCNC1)O[C@@]1(Cl)CC[C@@H]2CCCS[C@]2(C(=O)O)C1

bond: length (Å)
C1-C2: 1.514
C2-C3: 1.521
C3-C4: 1.524
C4-C5: 1.523
C5-C6: 1.540
C6-C7: 1.528
C7-N8: 1.464
N8-C9: 1.469
C2-O10: 1.441
O10-C11: 1.386
C11-Cl12: 1.832
C11-C13: 1.518
C13-C14: 1.521
C14-C15: 1.525
C15-C16: 1.530
C16-C17: 1.525
C17-C18: 1.520
C18-S19: 1.807
S19-C20: 1.817
C20-C21: 1.534
C21=O22: 1.200
C21-O23: 1.356
C20-C24: 1.545
C9-C5: 1.554
C24-C11: 1.532
C20-C15: 1.546

angle: value (degrees)
C1-C2-C3: 113.4
C1-C2-O10: 107.0
C3-C2-O10: 108.3
C2-C3-C4: 113.8
C3-C4-C5: 112.6
C4-C5-C6: 113.3
C4-C5-C9: 113.1
C6-C5-C9: 103.6
C5-C6-C7: 103.4
C6-C7-N8: 105.4
C7-N8-C9: 104.1
N8-C9-C5: 108.1
C2-O10-C11: 118.1
O10-C11-Cl12: 108.7

### F[C@H]1CN1c1ccc(Cl)cc1

bond: length (Å)
F1-C2: 1.355
C2-C3: 1.472
C3-N4: 1.471
N4-C5: 1.412
C5:C6: 1.394
C6:C7: 1.388
C7:C8: 1.389
C8-Cl9: 1.732
C8:C10: 1.387
C10:C11: 1.390
N4-C2: 1.419
C11:C5: 1.391

angle: value (degrees)
F1-C2-C3: 120.1
F1-C2-N4: 116.1
C3-C2-N4: 61.1
C2-C3-N4: 57.7
C3-N4-C5: 120.0
C3-N4-C2: 61.2
C5-N4-C2: 119.1
N4-C5-C6: 119.5
N4-C5-C11: 120.7
C6-C5-C11: 119.7
C5-C6-C7: 120.3
C6-C7-C8: 119.4
C7-C8-Cl9: 119.6
C7-C8-C10: 120.8

### O=C(N[C@H]1CCCOC1)N[C@H](C[C@@H]1CCCOC1)c1nnn[nH]1

bond: length (Å)
O1=C2: 1.228
C2-N3: 1.360
N3-C4: 1.452
C4-C5: 1.520
C5-C6: 1.525
C6-C7: 1.519
C7-O8: 1.416
O8-C9: 1.411
C2-N10: 1.374
N10-C11: 1.458
C11-C12: 1.522
C12-C13: 1.526
C13-C14: 1.538
C14-C15: 1.523
C15-C16: 1.531
C16-O17: 1.424
O17-C18: 1.415
C11-C19: 1.502
C19:N20: 1.316
N20:N21: 1.361
N21:N22: 1.291
N22:N23: 1.339
C9-C4: 1.526
C18-C13: 1.533
N23:C19: 1.340

angle: value (degrees)
O1-C2-N3: 122.6
O1-C2-N10: 122.3
N3-C2-N10: 115.2
C2-N3-C4: 121.1
N3-C4-C5: 110.1
N3-C4-C9: 110.3
C5-C4-C9: 109.7
C4-C5-C6: 109.5
C5-C6-C7: 110.2
C6-C7-O8: 111.3
C7-O8-C9: 111.2
O8-C9-C4: 111.2
C2-N10-C11: 119.4
N10-C11-C12: 109.2

### O=C(N[C@H]1CCCOC1)N[C@@H](C[C@H]1CCCOC1)c1nnn[nH]1

bond: length (Å)
O1=C2: 1.227
C2-N3: 1.362
N3-C4: 1.451
C4-C5: 1.520
C5-C6: 1.525
C6-C7: 1.518
C7-O8: 1.417
O8-C9: 1.411
C2-N10: 1.377
N10-C11: 1.459
C11-C12: 1.523
C12-C13: 1.526
C13-C14: 1.527
C14-C15: 1.525
C15-C16: 1.518
C16-O17: 1.416
O17-C18: 1.412
C11-C19: 1.500
C19:N20: 1.315
N20:N21: 1.361
N21:N22: 1.291
N22:N23: 1.340
C9-C4: 1.527
C18-C13: 1.524
N23:C19: 1.340

angle: value (degrees)
O1-C2-N3: 122.8
O1-C2-N10: 122.2
N3-C2-N10: 115.0
C2-N3-C4: 121.0
N3-C4-C5: 110.2
N3-C4-C9: 111.2
C5-C4-C9: 110.0
C4-C5-C6: 109.7
C5-C6-C7: 110.2
C6-C7-O8: 111.3
C7-O8-C9: 111.4
O8-C9-C4: 111.4
C2-N10-C11: 118.6
N10-C11-C12: 109.4

### C=C[C@H]1CCCC[C@H]([Si](C)(C)C)C1

bond: length (Å)
C1=C2: 1.332
C2-C3: 1.499
C3-C4: 1.537
C4-C5: 1.528
C5-C6: 1.525
C6-C7: 1.529
C7-C8: 1.539
C8-Si9: 1.884
Si9-C10: 1.871
Si9-C11: 1.871
Si9-C12: 1.871
C8-C13: 1.537
C13-C3: 1.539

angle: value (degrees)
C1-C2-C3: 124.9
C2-C3-C4: 111.0
C2-C3-C13: 108.7
C4-C3-C13: 113.6
C3-C4-C5: 113.0
C4-C5-C6: 116.2
C5-C6-C7: 115.9
C6-C7-C8: 113.3
C7-C8-Si9: 111.4
C7-C8-C13: 114.3
Si9-C8-C13: 110.2
C8-Si9-C10: 109.9
C8-Si9-C11: 109.6
C8-Si9-C12: 109.4